# Computed bond dissociation enthalpy by substituent (gas phase, 298.15 K, ±2 kJ/mol)

| substituent | molecule | product | bond dissociation enthalpy (kJ/mol) |
| --- | --- | --- | --- |
| chloro | N#CCOc1cccc(Cl)c1 | N#CC[O] + Clc1c[c]ccc1 | 427 |
| mercapto | N#CCOc1cccc(S)c1 | N#CC[O] + Sc1c[c]ccc1 | 428 |
| trifluoromethyl | N#CCOc1cccc(C(F)(F)F)c1 | N#CC[O] + FC(F)(F)c1c[c]ccc1 | 428 |
| carboxy | N#CCOc1cccc(C(=O)O)c1 | N#CC[O] + O=C(O)c1c[c]ccc1 | 429 |
| methylthio | CSc1cccc(OCC#N)c1 | CSc1c[c]ccc1 + N#CC[O] | 429 |
| hydroxymethyl | N#CCOc1cccc(CO)c1 | N#CC[O] + OCc1c[c]ccc1 | 430 |
| ethyl | CCc1cccc(OCC#N)c1 | CCc1c[c]ccc1 + N#CC[O] | 430 |
| isopropyl | CC(C)c1cccc(OCC#N)c1 | CC(C)c1c[c]ccc1 + N#CC[O] | 430 |
| carbamoyl | N#CCOc1cccc(C(N)=O)c1 | N#CC[O] + NC(=O)c1c[c]ccc1 | 431 |
| benzyl | N#CCOc1cccc(Cc2ccccc2)c1 | N#CC[O] + [c]1cccc(Cc2ccccc2)c1 | 432 |
| aminomethyl | N#CCOc1cccc(CN)c1 | N#CC[O] + NCc1c[c]ccc1 | 432 |
| methylsulfonyl | CS(=O)(=O)c1cccc(OCC#N)c1 | CS(=O)(=O)c1c[c]ccc1 + N#CC[O] | 432 |

| substituent | molecule | product | bond dissociation enthalpy (kJ/mol) |
| --- | --- | --- | --- |
| ethynyl | C#CCNc1cccc(C#C)c1 | C#C[CH2] + C#Cc1cccc([NH])c1 | 254 |
| phenyl | C#Cc1cccc(NCc2ccccc2)c1 | C#Cc1cccc([NH])c1 + [CH2]c1ccccc1 | 259 |
| cyano | C#Cc1cccc(NCC#N)c1 | C#Cc1cccc([NH])c1 + [CH2]C#N | 267 |
| formyl | C#Cc1cccc(NCC=O)c1 | C#Cc1cccc([NH])c1 + [CH2]C=O | 282 |
| amino | C#Cc1cccc(NCN)c1 | C#Cc1cccc([NH])c1 + [CH2]N | 293 |
| ethyl | C#Cc1cccc(NCCC)c1 | C#Cc1cccc([NH])c1 + [CH2]CC | 310 |
| tert-butyl | C#Cc1cccc(NCC(C)(C)C)c1 | C#Cc1cccc([NH])c1 + [CH2]C(C)(C)C | 311 |
| isopropyl | C#Cc1cccc(NCC(C)C)c1 | C#Cc1cccc([NH])c1 + [CH2]C(C)C | 311 |
| chloro | C#Cc1cccc(NCCl)c1 | C#Cc1cccc([NH])c1 + [CH2]Cl | 315 |
| benzyl | C#Cc1cccc(NCCc2ccccc2)c1 | C#Cc1cccc([NH])c1 + [CH2]Cc1ccccc1 | 318 |
| methylsulfonyl | C#Cc1cccc(NCS(C)(=O)=O)c1 | C#Cc1cccc([NH])c1 + [CH2]S(C)(=O)=O | 322 |
| fluoro | C#Cc1cccc(NCF)c1 | C#Cc1cccc([NH])c1 + [CH2]F | 340 |